**Conformers, computed (isolated molecules, atoms numbered as in the SMILES, hydrogens last, ±0.004 eV)**

**C=CCSc1ccnc(CC(=O)[C@H]2[C@H](C=C)CCC[C@@H]2B(O)O)n1**

conformer: shape, relative energy (eV)
- 1: C1-C2-C3-S4 114°; C2-C3-S4-C5 175°; C3-S4-C5-C6 177°; N8-C9-C10-C11 -106°; C9-C10-C11-O12 7°; C11 on C13 equatorial; C15 on C14 equatorial; B21 on C20 equatorial, 0.000
- 2: C1-C2-C3-S4 131°; C2-C3-S4-C5 -75°; C3-S4-C5-C6 -3°; N8-C9-C10-C11 -91°; C9-C10-C11-O12 4°; C11 on C13 equatorial; C15 on C14 equatorial; B21 on C20 equatorial, 0.199
- 3: C1-C2-C3-S4 -120°; C2-C3-S4-C5 -77°; C3-S4-C5-C6 -3°; N8-C9-C10-C11 95°; C9-C10-C11-O12 -6°; C11 on C13 equatorial; C15 on C14 equatorial; B21 on C20 equatorial, 0.222
- 4: C1-C2-C3-S4 120°; C2-C3-S4-C5 79°; C3-S4-C5-C6 2°; N8-C9-C10-C11 -75°; C9-C10-C11-O12 -23°; C11 on C13 equatorial; C15 on C14 equatorial; B21 on C20 equatorial, 0.335

**C=CCSc1ccnc(CC(=O)[C@@H]2[C@H](B(O)O)CCC[C@H]2C=C)n1**

- 1: C1-C2-C3-S4 -116°; C2-C3-S4-C5 75°; C3-S4-C5-C6 -170°; N8-C9-C10-C11 93°; C9-C10-C11-O12 -3°; C11 on C13 equatorial; B15 on C14 axial; C22 on C21 equatorial, 0.000
- 2: C1-C2-C3-S4 113°; C2-C3-S4-C5 168°; C3-S4-C5-C6 -175°; N8-C9-C10-C11 127°; C9-C10-C11-O12 -84°, 0.081
- 3: C1-C2-C3-S4 -111°; C2-C3-S4-C5 82°; C3-S4-C5-C6 -175°; N8-C9-C10-C11 -102°; C9-C10-C11-O12 15°; C11 on C13 axial; B15 on C14 equatorial; C22 on C21 axial, 0.141
- 4: C1-C2-C3-S4 -114°; C2-C3-S4-C5 -106°; C3-S4-C5-C6 -167°; N8-C9-C10-C11 130°; C9-C10-C11-O12 -19°; hydrogen bond O16-H···N24 1.95 Å, 0.228

**C=CCSc1conn1**

- 1: C1-C2-C3-S4 -109°; C2-C3-S4-C5 64°; C3-S4-C5-C6 -112°, 0.000
- 2: C1-C2-C3-S4 -118°; C2-C3-S4-C5 -70°; C3-S4-C5-C6 120°, 0.068
- 3: C1-C2-C3-S4 -114°; C2-C3-S4-C5 -67°; C3-S4-C5-C6 120°, 0.068
- 4: C1-C2-C3-S4 -8°; C2-C3-S4-C5 -74°; C3-S4-C5-C6 118°, 0.084

**C=CCSc1ncc(C(F)(F)[C@H](C)COCc2nc(N)ns2)o1**

- 1: C1-C2-C3-S4 -113°; C2-C3-S4-C5 -77°; C3-S4-C5-N6 -5°; C7-C8-C9-F10 -22°; C8-C9-C12-C13 173°, 0.000
- 2: C1-C2-C3-S4 0°; C2-C3-S4-C5 -84°; C3-S4-C5-N6 5°; C7-C8-C9-F10 24°; C8-C9-C12-C13 67°, 0.081
- 3: C1-C2-C3-S4 115°; C2-C3-S4-C5 69°; C3-S4-C5-N6 -161°; C7-C8-C9-F10 -123°; C8-C9-C12-C13 76°, 0.128
- 4: C1-C2-C3-S4 114°; C2-C3-S4-C5 -77°; C3-S4-C5-N6 -17°; C7-C8-C9-F10 128°; C8-C9-C12-C13 -56°, 0.195
- 5: C1-C2-C3-S4 3°; C2-C3-S4-C5 68°; C3-S4-C5-N6 -154°; C7-C8-C9-F10 109°; C8-C9-C12-C13 -178°, 0.235

**C=CC[Si](C)(C)[C@H]1C[C@H](C#C[C@H]2OCC[C@@H]2CC)CN1**

- 1: C1-C2-C3-Si4 -104°; C2-C3-Si4-C5 -58°; C3-Si4-C7-C8 55°; C15-C16-C17-C18 66°, 0.000
- 2: C1-C2-C3-Si4 -111°; C2-C3-Si4-C5 -59°; C3-Si4-C7-C8 174°; C15-C16-C17-C18 177°, 0.015
- 3: C1-C2-C3-Si4 -108°; C2-C3-Si4-C5 179°; C3-Si4-C7-C8 50°; C15-C16-C17-C18 178°, 0.025
- 4: C1-C2-C3-Si4 107°; C2-C3-Si4-C5 -179°; C3-Si4-C7-C8 175°; C15-C16-C17-C18 178°, 0.030
- 5: C1-C2-C3-Si4 103°; C2-C3-Si4-C5 56°; C3-Si4-C7-C8 -57°; C15-C16-C17-C18 178°, 0.042

**C=CC[Si](C)(C)[C@H]1CC[C@H](NO)S[C@H]2CCCCO[C@H]12**

- 1: C1-C2-C3-Si4 -101°; C2-C3-Si4-C5 79°; C3-Si4-C7-C8 151°; C9-C10-N11-O12 -71°; C10-N11-O12-H39 126°, 0.000
- 2: C1-C2-C3-Si4 -119°; C2-C3-Si4-C5 -175°; C3-Si4-C7-C8 30°; C9-C10-N11-O12 160°; C10-N11-O12-H39 102°, 0.052
- 3: C1-C2-C3-Si4 -100°; C2-C3-Si4-C5 -163°; C3-Si4-C7-C8 172°; C9-C10-N11-O12 74°; C10-N11-O12-H39 -124°, 0.066
- 4: C1-C2-C3-Si4 -99°; C2-C3-Si4-C5 68°; C3-Si4-C7-C8 -46°; C9-C10-N11-O12 -75°; C10-N11-O12-H39 -55°, 0.077
- 5: C1-C2-C3-Si4 102°; C2-C3-Si4-C5 178°; C3-Si4-C7-C8 46°; C9-C10-N11-O12 70°; C10-N11-O12-H39 -125°, 0.119